# Bond dissociation enthalpy by substituent (calculated, isolated molecules, 298.15 K, from a machine-learned potential, ±0.6 kcal/mol)

substituent,molecule,product,bond dissociation enthalpy (kcal/mol)
acetyl,CC(=O)c1cccc(NC(=O)CC#N)c1,CC(=O)c1c[c]ccc1 + N#CCC([NH])=O,113.4
methylthio,CSc1cccc(NC(=O)CC#N)c1,CSc1c[c]ccc1 + N#CCC([NH])=O,113.7
ethyl,CCc1cccc(NC(=O)CC#N)c1,CCc1c[c]ccc1 + N#CCC([NH])=O,113.4
bromo,N#CCC(=O)Nc1cccc(Br)c1,N#CCC([NH])=O + Brc1c[c]ccc1,112.9
hydroxy,N#CCC(=O)Nc1cccc(O)c1,N#CCC([NH])=O + Oc1c[c]ccc1,113.9
ethynyl,C#Cc1cccc(NC(=O)CC#N)c1,C#Cc1c[c]ccc1 + N#CCC([NH])=O,113.1
methylsulfonyl,CS(=O)(=O)c1cccc(NC(=O)CC#N)c1,CS(=O)(=O)c1c[c]ccc1 + N#CCC([NH])=O,113.1
fluoro,N#CCC(=O)Nc1cccc(F)c1,N#CCC([NH])=O + Fc1c[c]ccc1,113.3
H,N#CCC(=O)Nc1ccccc1,N#CCC([NH])=O + [c]1ccccc1,113.2
methoxy,COc1cccc(NC(=O)CC#N)c1,COc1c[c]ccc1 + N#CCC([NH])=O,113.8
nitro,N#CCC(=O)Nc1cccc([N+](=O)[O-])c1,N#CCC([NH])=O + O=[N+]([O-])c1c[c]ccc1,113.1
methoxycarbonyl,COC(=O)c1cccc(NC(=O)CC#N)c1,COC(=O)c1c[c]ccc1 + N#CCC([NH])=O,113.3
amino,N#CCC(=O)Nc1cccc(N)c1,N#CCC([NH])=O + Nc1c[c]ccc1,113.8
phenyl,N#CCC(=O)Nc1cccc(-c2ccccc2)c1,N#CCC([NH])=O + [c]1cccc(-c2ccccc2)c1,113.4
isopropyl,CC(C)c1cccc(NC(=O)CC#N)c1,CC(C)c1c[c]ccc1 + N#CCC([NH])=O,113.6
mercapto,N#CCC(=O)Nc1cccc(S)c1,N#CCC([NH])=O + Sc1c[c]ccc1,113.4
dimethylamino,CN(C)c1cccc(NC(=O)CC#N)c1,CN(C)c1c[c]ccc1 + N#CCC([NH])=O,114.0
acetoxy,CC(=O)Oc1cccc(NC(=O)CC#N)c1,CC(=O)Oc1c[c]ccc1 + N#CCC([NH])=O,113.4
cyano,N#CCC(=O)Nc1cccc(C#N)c1,N#CCC([NH])=O + N#Cc1c[c]ccc1,113.0
carbamoyl,N#CCC(=O)Nc1cccc(C(N)=O)c1,N#CCC([NH])=O + NC(=O)c1c[c]ccc1,113.9

substituent	molecule	product	bond dissociation enthalpy (kcal/mol)
methylthio	CSc1ccc(Cc2ccccc2)cc1	CSc1[c]cc(Cc2ccccc2)cc1 + [H]	112.1
hydroxy	Oc1ccc(Cc2ccccc2)cc1	Oc1[c]cc(Cc2ccccc2)cc1 + [H]	113.0
isopropyl	CC(C)c1ccc(Cc2ccccc2)cc1	CC(C)c1[c]cc(Cc2ccccc2)cc1 + [H]	111.8
acetamido	CC(=O)Nc1ccc(Cc2ccccc2)cc1	CC(=O)Nc1[c]cc(Cc2ccccc2)cc1 + [H]	112.7
ethyl	CCc1ccc(Cc2ccccc2)cc1	CCc1[c]cc(Cc2ccccc2)cc1 + [H]	112.4
cyclopropyl	c1ccc(Cc2ccc(C3CC3)cc2)cc1	[c]1cc(Cc2ccccc2)ccc1C1CC1 + [H]	112.0
methoxycarbonyl	COC(=O)c1ccc(Cc2ccccc2)cc1	COC(=O)c1[c]cc(Cc2ccccc2)cc1 + [H]	113.5
aminomethyl	NCc1ccc(Cc2ccccc2)cc1	NCc1[c]cc(Cc2ccccc2)cc1 + [H]	112.2
formyl	O=Cc1ccc(Cc2ccccc2)cc1	O=Cc1[c]cc(Cc2ccccc2)cc1 + [H]	113.2
H	benzylbenzene, c1ccc(Cc2ccccc2)cc1	[c]1cccc(Cc2ccccc2)c1 + [H]	112.4
ethynyl	C#Cc1ccc(Cc2ccccc2)cc1	C#Cc1[c]cc(Cc2ccccc2)cc1 + [H]	113.8
bromo	Brc1ccc(Cc2ccccc2)cc1	Brc1[c]cc(Cc2ccccc2)cc1 + [H]	113.9
methoxy	COc1ccc(Cc2ccccc2)cc1	COc1[c]cc(Cc2ccccc2)cc1 + [H]	112.4
nitro	O=[N+]([O-])c1ccc(Cc2ccccc2)cc1	O=[N+]([O-])c1[c]cc(Cc2ccccc2)cc1 + [H]	115.3
carboxy	O=C(O)c1ccc(Cc2ccccc2)cc1	O=C(O)c1[c]cc(Cc2ccccc2)cc1 + [H]	113.6
hydroxymethyl	OCc1ccc(Cc2ccccc2)cc1	OCc1[c]cc(Cc2ccccc2)cc1 + [H]	112.5
methylsulfonyl	CS(=O)(=O)c1ccc(Cc2ccccc2)cc1	CS(=O)(=O)c1[c]cc(Cc2ccccc2)cc1 + [H]	114.2
dimethylamino	CN(C)c1ccc(Cc2ccccc2)cc1	CN(C)c1[c]cc(Cc2ccccc2)cc1 + [H]	111.2
trifluoromethyl	FC(F)(F)c1ccc(Cc2ccccc2)cc1	FC(F)(F)c1[c]cc(Cc2ccccc2)cc1 + [H]	113.9
methylsulfinyl	CS(=O)c1ccc(Cc2ccccc2)cc1	CS(=O)c1[c]cc(Cc2ccccc2)cc1 + [H]	112.5